Electron affinities of radicals (calculated, gas phase, 298.15 K, machine-learned potential, ±0.6 kcal/mol)

| radical | anion | electron affinity (kcal/mol) |
| --- | --- | --- |
| O=CC[CH]C(=O)O | O=CC[CH-]C(=O)O | 50.4 |
| CC(=O)c1ccnc2c1CCCC2[O] | CC(=O)c1ccnc2c1CCCC2[O-] | 53.7 |
| [CH2]C(=O)c1ccnc2c1CCCC2O | [CH2-]C(=O)c1ccnc2c1CCCC2O | 57.6 |
| O=C[CH]CC(=O)O | O=C[CH-]CC(=O)O | 66.7 |
| CCC[N]S(=O)(=O)c1cccc(C(N)=O)c1 | CCC[N-]S(=O)(=O)c1cccc(C(N)=O)c1 | 79.7 |
| CCCNS(=O)(=O)c1cccc(C([NH])=O)c1 | CCCNS(=O)(=O)c1cccc(C([NH-])=O)c1 | 80.3 |
| [O]C(=O)CCC=O | O=CCCC(=O)[O-] | 85.3 |